## Calculated proton affinities (gas phase, 298.15 K, ±2 kJ/mol)

### COCC(C#N)C(=O)OC

ion formed	atom	proton affinity (kJ/mol)
COCC(C#N)C(=[OH+])OC	O	836.6
COC(=O)C(C#N)C[OH+]C	O	833.1
COCC(C#[NH+])C(=O)OC	N	808.7

### COCC(C#N)CBr

ion formed	atom	proton affinity (kJ/mol)
COCC(C#[NH+])CBr	N	803.5
C[OH+]CC(C#N)CBr	O	790.1

### COCC(C#N)CC(=O)OC

ion formed	atom	proton affinity (kJ/mol)
COCC(C#N)CC(=[OH+])OC	O	874.1
COCC(C#[NH+])CC(=O)OC	N	833.9